Vibrations, computed (isolated molecules, harmonic)

CCCNC(=O)CC1CCC1, C9H17NO

Harmonic vibrations (cm^-1): 30, 40, 63, 79, 111, 142, 175, 237, 255, 302, 337, 381, 414, 424, 491, 602, 664, 730, 771, 783, 809, 866, 882, 893, 916, 936, 962, 970, 984, 1013, 1060, 1096, 1113, 1129, 1149, 1178, 1198, 1207, 1256, 1258, 1264, 1273, 1278, 1290, 1308, 1320, 1342, 1385, 1393, 1401, 1421, 1479, 1480, 1485, 1491, 1495, 1508, 1515, 1518, 1552, 1739, 3032, 3033, 3038, 3046, 3050, 3056, 3069, 3076, 3088, 3098, 3109, 3112, 3115, 3117, 3118, 3132, 3669
Zero-point energy: 158.4 kcal/mol
Entropy at 298.15 K (vibrations below 60 cm^-1 counted as 60): 463.4 J/(mol K)
Rotational constants (GHz): 1.750, 0.623, 0.514

CCCNC(=O)CCC, C7H15NO

Harmonic vibrations (cm^-1): 30, 52, 66, 116, 120, 196, 235, 255, 279, 331, 371, 412, 439, 491, 633, 698, 773, 801, 864, 881, 894, 905, 957, 1008, 1067, 1086, 1108, 1115, 1145, 1178, 1228, 1277, 1290, 1301, 1322, 1376, 1382, 1392, 1402, 1419, 1421, 1479, 1480, 1494, 1495, 1507, 1509, 1512, 1516, 1554, 1741, 3030, 3032, 3037, 3045, 3053, 3055, 3087, 3089, 3095, 3108, 3113, 3117, 3118, 3119, 3672
Zero-point energy: 136.3 kcal/mol
Entropy at 298.15 K (vibrations below 60 cm^-1 counted as 60): 435.7 J/(mol K)
Rotational constants (GHz): 2.342, 0.987, 0.823

CCCNC(=O)CCCl, C6H12ClNO

Harmonic vibrations (cm^-1): 37, 42, 69, 106, 123, 209, 247, 263, 333, 366, 418, 464, 495, 627, 689, 714, 777, 839, 883, 928, 949, 992, 1010, 1056, 1108, 1131, 1162, 1184, 1226, 1277, 1292, 1319, 1330, 1381, 1392, 1403, 1422, 1474, 1482, 1486, 1494, 1508, 1518, 1562, 1745, 3031, 3046, 3054, 3058, 3090, 3101, 3110, 3112, 3120, 3124, 3172, 3656
Zero-point energy: 113.2 kcal/mol
Entropy at 298.15 K (vibrations below 60 cm^-1 counted as 60): 431.5 J/(mol K)
Rotational constants (GHz): 1.767, 0.923, 0.696